Isomers (calculated, gas phase, 298.15 K)

C11H12F3NO2 (±1.1 kJ/mol):

isomer                        enthalpy above the lowest of these (kJ/mol)
CN(/C=C/OC(F)(F)F)COc1ccccc1  0
CN(/C=C\OC(F)(F)F)COc1ccccc1  3

C4H7FN2O (±0.8 kJ/mol):

isomer          enthalpy above the lowest of these (kJ/mol)
N/C=N\C(=O)CCF  0
N/C=N/C(=O)CCF  5

C8H13F3O2Si (±1 kJ/mol):

isomer                                enthalpy above the lowest of these (kJ/mol)
C[Si](C)(C)[C@@H](C=O)/C=C/OC(F)(F)F  9
C[Si](C)(C)[C@@H](C=O)/C=C\OC(F)(F)F  0

C14H18 (±3 kJ/mol):

isomer                     enthalpy above the lowest of these (kJ/mol)
C/C(=C/C1CCC1)c1ccc(C)cc1  0
CC(C)(C)CC#CCc1ccccc1      25
C/C(=C/C1CCC1)Cc1ccccc1    12
Cc1ccc(CC=C=CC(C)C)cc1     25

C5H10O2S (±0.8 kJ/mol):

isomer              enthalpy above the lowest of these (kJ/mol)
CS/C=C\[C@@H](O)CO  0
CS/C=C/[C@@H](O)CO  1

C11H11NO3 (±1 kJ/mol):

isomer                      enthalpy above the lowest of these (kJ/mol)
Cc1ccc(/C=N\OC(=O)CC=O)cc1  10
Cc1ccc(/C=N/OC(=O)CC=O)cc1  0